Computed conformers (isolated molecules, atoms numbered as in the SMILES, hydrogens last, ±0.1 kcal/mol)

**F[C@@H]1[C@@H](S)[C@@H]2COC[C@H]12**

conformer: shape; energy above the lowest (kcal/mol)
1: C2-C3-S4-H12 57°; 0.00
2: C2-C3-S4-H12 -81°; 0.14
3: C2-C3-S4-H12 57°; 2.82
4: C2-C3-S4-H12 -77°; 2.87
5: C2-C3-S4-H12 180°; 3.48

**F[C@@H]1[C@@H]2C[C@H](C(F)(F)F)NCC[C@H]2[C@@H]2OCO[C@H](S)[C@H]12**

conformer: shape | energy above the lowest (kcal/mol)
1: C4-C5-C6-F7 59°; O17-C18-S19-H36 -63°; C13 on C14 equatorial; S19 on C18 equatorial; C2 on C20 axial | 0.00
2: C4-C5-C6-F7 -64°; O17-C18-S19-H36 73°; C13 on C14 equatorial; S19 on C18 equatorial; C2 on C20 axial | 1.20
3: C4-C5-C6-F7 179°; O17-C18-S19-H36 -62°; C13 on C14 equatorial; S19 on C18 equatorial; C2 on C20 axial | 2.68

**F[C@@H]1[C@H]2C[C@@H](C(F)(F)F)NCC[C@@H]2[C@@H]2OCO[C@H](S)[C@@H]12**

1: C4-C5-C6-F7 -170°; O17-C18-S19-H36 -80°; C13 on C14 equatorial; S19 on C18 equatorial; C2 on C20 equatorial | 0.00
2: C4-C5-C6-F7 -169°; O17-C18-S19-H36 63°; C13 on C14 equatorial; S19 on C18 equatorial; C2 on C20 equatorial | 0.09
3: C4-C5-C6-F7 176°; O17-C18-S19-H36 -80°; C13 on C14 equatorial; S19 on C18 equatorial; C2 on C20 equatorial | 0.49
4: C4-C5-C6-F7 70°; O17-C18-S19-H36 -153°; C13 on C14 equatorial; S19 on C18 equatorial; C2 on C20 equatorial | 0.90
5: C4-C5-C6-F7 176°; O17-C18-S19-H36 -151°; C13 on C14 equatorial; S19 on C18 equatorial; C2 on C20 equatorial | 1.39

**F[C@@H]1[C@H]2C[C@@H](C(F)(F)F)NCC[C@@H]2[C@H]2OCO[C@@H](S)[C@@H]12**

1: C4-C5-C6-F7 -59°; O17-C18-S19-H36 74° | 0.00
2: C4-C5-C6-F7 -178°; O17-C18-S19-H36 -100° | 0.64
3: C4-C5-C6-F7 -177°; O17-C18-S19-H36 -95° | 0.67
4: C4-C5-C6-F7 69°; O17-C18-S19-H36 74° | 1.22
5: C4-C5-C6-F7 -61°; O17-C18-S19-H36 -69°; C13 on C14 axial; S19 on C18 axial; C2 on C20 equatorial | 1.64

**F[C@@H]1C[C@@H](/C=C/c2ccn[nH]2)[C@@H]2CCCC[C@@H]21**

1: C3-C4-C5-C6 -120°; C5-C6-C7-C8 -172°; C4 on C12 equatorial; C2 on C17 axial | 0.00
2: C3-C4-C5-C6 -121°; C5-C6-C7-C8 -1°; C4 on C12 equatorial; C2 on C17 axial | 0.04
3: C3-C4-C5-C6 10°; C5-C6-C7-C8 -168°; C4 on C12 equatorial; C2 on C17 axial | 0.52
4: C3-C4-C5-C6 -6°; C5-C6-C7-C8 -172°; C4 on C12 equatorial; C2 on C17 axial | 0.96
5: C3-C4-C5-C6 -7°; C5-C6-C7-C8 -2°; C4 on C12 equatorial; C2 on C17 axial | 1.10

**F[C@@H]1C[C@@H](/C=C\c2ccn[nH]2)[C@@H]2CCCC[C@H]21**

1: C3-C4-C5-C6 -133°; C5-C6-C7-C8 148°; C4 on C12 equatorial; C2 on C17 equatorial | 0.00
2: C3-C4-C5-C6 -107°; C5-C6-C7-C8 27°; C4 on C12 equatorial; C2 on C17 equatorial | 0.00
3: C3-C4-C5-C6 -103°; C5-C6-C7-C8 -156°; C4 on C12 equatorial; C2 on C17 equatorial | 0.44
4: C3-C4-C5-C6 -105°; C5-C6-C7-C8 -155°; C4 on C12 equatorial; C2 on C17 equatorial | 0.45
5: C3-C4-C5-C6 90°; C5-C6-C7-C8 114°; C4 on C12 equatorial; C2 on C17 equatorial | 3.27